**Reaction thermochemistry (calculated, gas phase, 298.15 K, ±0.6 kcal/mol)**

reaction: type, ΔH (kcal/mol)
- CCOC(=O)C(O)Br + N ⇌ CCOC(=O)C(N)O + Br: exchange of bromine for amino, 0.4
- CCOC(=O)C(O)Br + ClCl ⇌ CCOC(=O)C(O)(Cl)Br + Cl: chlorination of a saturated carbon, -24.0
- CCOC(=O)C(O)C=O ⇌ CCOC(=O)C(=O)C=O + [H][H]: loss of hydrogen from the alcohol, 27.7
- CCOC(=O)C(O)C=O + [H][H] ⇌ CCOC(=O)C(O)CO: hydrogenation of the C=O bond, -22.7